Computed bond strengths of C=Cc1ccc(S)s1 (isolated molecules, 298.15 K, from a machine-learned potential, ±0.5 kcal/mol):

{"bond": "S-H", "radicals_formed": "C=Cc1ccc([S])s1 + hydrogen atom ([H])", "bond_dissociation_enthalpy_kcal_per_mol": 72.5}
{"bond": "C-S", "radicals_formed": "C=Cc1cc[c]s1 + sulfanyl radical ([SH])", "bond_dissociation_enthalpy_kcal_per_mol": 91.8}
{"bond": "C-H", "radicals_formed": "C=[C]c1ccc(S)s1 + hydrogen atom ([H])", "bond_dissociation_enthalpy_kcal_per_mol": 101.4}
{"bond": "C-H", "radicals_formed": "[CH]=Cc1ccc(S)s1 + hydrogen atom ([H])", "bond_dissociation_enthalpy_kcal_per_mol": 111.8}
{"bond": "C-H", "radicals_formed": "C=Cc1[c]cc(S)s1 + hydrogen atom ([H])", "bond_dissociation_enthalpy_kcal_per_mol": 115.5}
{"bond": "C-H", "radicals_formed": "C=Cc1c[c]c(S)s1 + hydrogen atom ([H])", "bond_dissociation_enthalpy_kcal_per_mol": 116.3}
{"bond": "C-C", "radicals_formed": "vinyl radical ([CH]=C) + Sc1cc[c]s1", "bond_dissociation_enthalpy_kcal_per_mol": 121.2}